Enthalpies of isomers (computed, gas phase, 298.15 K)

C20H23NO3 (±0.015 eV)

isomer	ΔH relative to the lowest isomer listed (eV)
OCC[C@H]1CCNC[C@H]1COc1ccc(C#Cc2ccccc2)o1	0.000
OCC[C@H]1CCNC[C@@H]1COc1ccc(C#Cc2ccccc2)o1	0.004

C11H14FNO3 (±0.03 eV)

isomer	ΔH relative to the lowest isomer listed (eV)
O=C(CF)Nc1ccc(OCCCO)cc1	0.000
CC(=O)NCOCOCc1ccc(F)cc1	0.048

C5H6BrNO2 (±0.018 eV)

isomer	ΔH relative to the lowest isomer listed (eV)
N#CCCC(=O)OCBr	0.000
N#CCC(=O)C[C@H](O)Br	0.252
N#C[C@H](O)CC(=O)CBr	0.525
CC(=O)/C=N/C(=O)CBr	0.567
COC(=O)/N=C/C=C/Br	0.810
C=CCC(=O)O/N=C\Br	2.193

C4H3NO3 (±0.016 eV)

isomer	ΔH relative to the lowest isomer listed (eV)
NC1=CC(=O)OC1=O	0.000
O=C(O)c1cnoc1	1.472
O=C(O)c1ccon1	1.578
C#CN(C=O)C(=O)O	1.850
2-nitrofuran (O=[N+]([O-])c1ccco1)	4.127
C#C[C@H]1O[C@@H]1[N+](=O)[O-]	6.367

C3H4N2O4 (±0.008 eV)

isomer	ΔH relative to the lowest isomer listed (eV)
O=[N+]([O-])/C=C\C[N+](=O)[O-]	0.000
O=[N+]([O-])/C=C/C[N+](=O)[O-]	0.012

C17H26N4O2 (±0.04 eV)

isomer	ΔH relative to the lowest isomer listed (eV)
CC(=O)Nc1ccccc1NC(=O)C1(C(N)N)CCCCCC1	0.000
C[C@H](c1ncccn1)[C@H]1C[C@@H]2CNC[C@H]3O[C@@H](CN)CC[C@@]23O1	1.814
CN(c1cnccn1)[C@H]1CCCC[C@@]1(CC1CCCC1)[N+](=O)[O-]	3.990